# Bonds broken and formed, computed (gas phase, 298.15 K, bond dissociation enthalpies in kcal/mol, machine-learned potential, ±0.4 kcal/mol)

BrCc1nc[nH]n1 + O → OCc1nc[nH]n1 + Br
Broken: C-Br in BrCc1nc[nH]n1 59.9, O-H in O 118.6
Formed: C-O in OCc1nc[nH]n1 84.5, Br-H in Br 87.2
ΔH = 178.5 - 171.7 = 6.8 kcal/mol

BrCc1nnn[nH]1 + [H][H] → Cc1nnn[nH]1 + Br
Broken: C-Br in BrCc1nnn[nH]1 59.6, H-H in [H][H] 104.1
Formed: C-H in Cc1nnn[nH]1 94.0, Br-H in Br 87.2
ΔH = 163.7 - 181.2 = -17.5 kcal/mol